**Reaction enthalpies from bond strengths, computed (isolated molecules, 298.15 K, bond dissociation enthalpies in kJ/mol, ±2 kJ/mol)**

COc1cscc1C(N)=O + hydrogen, [H][H] → methanol, CO + NC(=O)c1ccsc1: ΔH -45.8 kJ/mol
  broken: O-C in COc1cscc1C(N)=O 435.4, H-H in hydrogen, [H][H] 435.4
  formed: O-H in methanol, CO 438.1, C-H in NC(=O)c1ccsc1 478.5

COC(=O)CNC(=O)C(N)CO + methane, C → CNC(=O)C(N)CO + methyl acetate, COC(C)=O: ΔH 13.1 kJ/mol
  broken: N-C in COC(=O)CNC(=O)C(N)CO 397.2, C-H in methane, C 438.0
  formed: N-C in CNC(=O)C(N)CO 410.0, C-H in methyl acetate, COC(C)=O 412.1

CC(=O)COC(=O)NCC=O + hydrogen chloride, Cl → CC(=O)COC(=O)NCCl + formaldehyde, C=O: ΔH 57.6 kJ/mol
  broken: C-C in CC(=O)COC(=O)NCC=O 326.1, Cl-H in hydrogen chloride, Cl 431.1
  formed: C-Cl in CC(=O)COC(=O)NCCl 331.1, C-H in formaldehyde, C=O 368.5

CC(=O)OCNc1cccc(S(C)(=O)=O)c1 + ammonia, N → acetamide, CC(N)=O + CS(=O)(=O)c1cccc(NCO)c1: ΔH 19.6 kJ/mol
  broken: C-O in CC(=O)OCNc1cccc(S(C)(=O)=O)c1 426.5, N-H in ammonia, N 448.6
  formed: C-N in acetamide, CC(N)=O 410.2, O-H in CS(=O)(=O)c1cccc(NCO)c1 445.3